# Deprotonation enthalpies, computed (isolated molecules, 298.15 K, ±0.6 kcal/mol)

## BrC1CC1C#Cc1ccc(Nc2nnc[nH]2)c2ccncc12

ion formed,atom,deprotonation enthalpy (kcal/mol)
BrC1CC1C#Cc1ccc(Nc2nnc[n-]2)c2ccncc12,N,322.1
BrC1CC1C#Cc1ccc([N-]c2nnc[nH]2)c2ccncc12,N,324.9

## COC(=O)c1cccc(C(=O)NCC=O)c1

ion formed,atom,deprotonation enthalpy (kcal/mol)
COC(=O)c1cccc(C(=O)[N-]CC=O)c1,N,343.0
COC(=O)c1cccc(C(=O)N[CH-]C=O)c1,C,344.5

## C=C(CO)COC=C[SiH3]

ion formed,atom,deprotonation enthalpy (kcal/mol)
C=C(C[O-])COC=C[SiH3],O,362.7